Computed reaction thermochemistry (gas phase, 298.15 K, from a machine-learned potential, ±0.6 kcal/mol)

| reaction | ΔH (kcal/mol) | ΔG (kcal/mol) | log10 K |
| --- | --- | --- | --- |
| CC(=O)Cc1cncs1 + chlorine, ClCl -> CC(=O)Cc1cnc(Cl)s1 + hydrogen chloride, Cl | -26.7 | -26.3 | 19.3 |